# Conformers of O=C(O[C@H]1CCCN1)c1cc[nH]c1O (computed, isolated molecules, atoms numbered as in the SMILES, hydrogens last, ±0.4 kJ/mol)

conformer	shape	ΔE (kJ/mol)
1	O1-C2-O3-C4 -3°; C2-O3-C4-C5 174°; O1-C2-C9-C10 180°; N12-C13-O14-H26 -180°; hydrogen bond O14-H···O1 1.85 Å	0.00
2	O1-C2-O3-C4 -2°; C2-O3-C4-C5 81°; O1-C2-C9-C10 -180°; N12-C13-O14-H26 180°; hydrogen bond O14-H···O1 1.85 Å	0.29
3	O1-C2-O3-C4 -2°; C2-O3-C4-C5 79°; O1-C2-C9-C10 180°; N12-C13-O14-H26 -180°; hydrogen bond O14-H···O1 1.85 Å	0.35
4	O1-C2-O3-C4 0°; C2-O3-C4-C5 82°; O1-C2-C9-C10 -179°; N12-C13-O14-H26 180°; hydrogen bond O14-H···O1 1.85 Å	5.62
5	O1-C2-O3-C4 0°; C2-O3-C4-C5 82°; O1-C2-C9-C10 0°; N12-C13-O14-H26 180°	12.57